**Vibrations (calculated, isolated molecules, harmonic)**

**CN(C)[C@@H](N)CCc1ccccc1, C11H18N2**

Vibrational wavenumbers, cm⁻¹: 30, 52, 59, 90, 144, 160, 185, 241, 247, 282, 289, 330, 362, 412, 419, 450, 506, 518, 591, 600, 629, 712, 744, 769, 795, 811, 861, 889, 931, 967, 988, 995, 1004, 1018, 1023, 1050, 1070, 1078, 1104, 1115, 1131, 1160, 1170, 1179, 1195, 1197, 1233, 1236, 1300, 1323, 1331, 1351, 1364, 1374, 1407, 1426, 1436, 1466, 1483, 1486, 1490, 1493, 1507, 1515, 1529, 1532, 1631, 1653, 1655, 2972, 2990, 3024, 3045, 3054, 3071, 3073, 3080, 3105, 3111, 3120, 3163, 3176, 3186, 3193, 3205, 3505, 3598
Zero-point energy: 726 kJ/mol
Entropy at 298.15 K (vibrations below 60 cm^-1 counted as 60): 480.1 J/(mol K)
Rotational constants (GHz): 1.443, 0.473, 0.429

**CP(C)COC(=O)Cc1ccc(F)cc1, C11H14FO2P**

Vibrational wavenumbers, cm⁻¹: 21, 33, 41, 71, 80, 94, 167, 181, 204, 217, 230, 255, 269, 336, 353, 379, 420, 425, 446, 487, 524, 633, 645, 667, 701, 724, 728, 742, 777, 814, 831, 835, 851, 868, 882, 923, 948, 959, 971, 976, 979, 1028, 1036, 1110, 1151, 1178, 1224, 1266, 1268, 1302, 1317, 1319, 1322, 1329, 1339, 1356, 1450, 1455, 1460, 1472, 1478, 1483, 1484, 1552, 1644, 1658, 1791, 3032, 3034, 3075, 3082, 3118, 3124, 3126, 3135, 3140, 3145, 3184, 3187, 3215, 3217
Zero-point energy: 604 kJ/mol
Entropy at 298.15 K (vibrations below 60 cm^-1 counted as 60): 527.2 J/(mol K)
Rotational constants (GHz): 0.772, 0.366, 0.302

**COc1ccc([C@@H](O)CP(C)C)cc1, C11H17O2P**

Vibrational wavenumbers, cm⁻¹: 37, 42, 68, 87, 128, 147, 163, 186, 201, 226, 252, 253, 281, 290, 305, 315, 331, 408, 424, 454, 512, 555, 572, 641, 686, 713, 727, 748, 768, 813, 831, 833, 847, 856, 903, 945, 960, 970, 979, 1028, 1036, 1061, 1084, 1123, 1144, 1183, 1191, 1213, 1221, 1238, 1286, 1294, 1316, 1328, 1332, 1334, 1385, 1409, 1453, 1460, 1467, 1469, 1477, 1480, 1483, 1507, 1518, 1554, 1629, 1662, 3009, 3021, 3022, 3024, 3025, 3083, 3090, 3108, 3111, 3127, 3132, 3159, 3178, 3184, 3206, 3219, 3827
Zero-point energy: 684 kJ/mol
Entropy at 298.15 K (vibrations below 60 cm^-1 counted as 60): 521.4 J/(mol K)
Rotational constants (GHz): 1.019, 0.343, 0.295

**Fc1ccc(CO/C=C\[SiH3])cc1, C9H11FOSi**

Vibrational wavenumbers, cm⁻¹: 19, 29, 56, 79, 118, 141, 215, 305, 324, 341, 392, 420, 423, 499, 535, 595, 643, 674, 689, 710, 746, 769, 793, 833, 844, 858, 947, 952, 955, 963, 970, 982, 987, 1034, 1050, 1114, 1132, 1176, 1222, 1236, 1267, 1302, 1321, 1336, 1385, 1406, 1451, 1503, 1554, 1645, 1660, 1661, 2241, 2249, 2254, 3028, 3106, 3134, 3177, 3189, 3195, 3217, 3218
Zero-point energy: 456 kJ/mol
Entropy at 298.15 K (vibrations below 60 cm^-1 counted as 60): 463.3 J/(mol K)
Rotational constants (GHz): 1.627, 0.379, 0.333

**CC#C[C@@H]1C(=O)NC(=O)[C@@H]1c1ccncc1, C12H10N2O2**

Vibrational wavenumbers, cm⁻¹: 21, 31, 37, 45, 87, 108, 134, 169, 242, 251, 284, 298, 382, 383, 411, 446, 500, 539, 585, 627, 651, 666, 678, 702, 737, 762, 789, 827, 878, 897, 902, 961, 978, 1002, 1010, 1016, 1056, 1058, 1094, 1112, 1170, 1198, 1212, 1223, 1245, 1262, 1270, 1324, 1341, 1360, 1378, 1383, 1419, 1447, 1490, 1491, 1535, 1611, 1650, 1809, 1851, 2324, 3048, 3050, 3094, 3126, 3130, 3171, 3175, 3188, 3209, 3621
Zero-point energy: 521 kJ/mol
Entropy at 298.15 K (vibrations below 60 cm^-1 counted as 60): 505.3 J/(mol K)
Rotational constants (GHz): 0.770, 0.437, 0.338

**Oc1cscc1O, C4H4O2S**

Vibrational wavenumbers, cm⁻¹: 205, 230, 274, 305, 369, 451, 473, 551, 616, 622, 722, 770, 816, 865, 893, 1140, 1159, 1192, 1239, 1347, 1516, 1552, 1655, 3251, 3267, 3809, 3863
Zero-point energy: 198 kJ/mol
Entropy at 298.15 K (vibrations below 60 cm^-1 counted as 60): 335.0 J/(mol K)
Rotational constants (GHz): 3.967, 2.111, 1.378